Electron affinities of radicals, calculated (isolated molecules, 298.15 K, from a machine-learned potential, ±0.02 eV)

radical	anion	electron affinity (eV)
[CH2]S(=O)(=O)c1cocc1N(C)C	[CH2-]S(=O)(=O)c1cocc1N(C)C	2.338